Molecules relaxed and distorted: computed positions (Å); atoms in the order of the SMILES, hydrogens last

CN(C)C[C@H](O)[C@@H](O)[C@@H]1CO1:

Relaxed:
Positions:
C1 -1.526 2.215 0.783
N2 -1.762 0.781 0.868
C3 -2.609 0.479 2.009
C4 -0.509 0.039 0.936
C5 0.164 0.016 -0.429
O6 -0.807 -0.275 -1.424
C7 1.226 -1.073 -0.517
O8 0.624 -2.351 -0.487
C9 2.053 -0.904 -1.764
C10 3.475 -1.219 -1.758
O11 3.025 0.142 -1.696
H12 -2.480 2.733 0.705
H13 -0.993 2.594 1.666
H14 -0.940 2.449 -0.103
H15 -3.558 1.003 1.908
H16 -2.146 0.783 2.960
H17 -2.805 -0.590 2.048
H18 0.179 0.457 1.686
H19 -0.740 -0.989 1.220
H20 0.643 0.977 -0.642
H21 -1.643 0.039 -1.046
H22 1.891 -0.999 0.346
H23 -0.164 -2.273 -1.038
H24 1.506 -0.952 -2.699
H25 3.925 -1.591 -0.847
H26 3.969 -1.490 -2.681

7.3 kcal/mol higher:
Positions:
C1 -1.530 2.212 0.754
N2 -1.763 0.811 0.852
C3 -2.594 0.470 2.023
C4 -0.480 0.041 0.936
C5 0.153 0.022 -0.445
O6 -0.807 -0.278 -1.403
C7 1.196 -1.077 -0.520
O8 0.621 -2.372 -0.468
C9 2.056 -0.918 -1.759
C10 3.462 -1.208 -1.776
O11 3.060 0.176 -1.677
H12 -2.465 2.774 0.675
H13 -0.996 2.598 1.664
H14 -0.939 2.446 -0.124
H15 -3.528 1.001 1.915
H16 -2.156 0.769 2.961
H17 -2.794 -0.577 2.057
H18 0.159 0.466 1.691
H19 -0.730 -1.010 1.217
H20 0.581 0.981 -0.664
H21 -1.627 0.041 -1.060
H22 1.881 -1.015 0.335
H23 -0.186 -2.256 -1.067
H24 1.483 -0.952 -2.697
H25 3.946 -1.584 -0.852
H26 3.994 -1.484 -2.684

C1=C[C@H](C2CCC2)[C@@H](c2ccco2)CC1:

11.8 kcal/mol higher:
Positions:
C1 1.214 -0.288 2.125
C2 0.401 -1.035 1.393
C3 -0.081 -0.632 0.023
C4 0.547 -1.495 -1.057
C5 0.191 -2.983 -1.069
C6 0.107 -2.940 -2.618
C7 -0.070 -1.395 -2.488
C8 0.153 0.865 -0.233
C9 -0.881 1.710 0.410
C10 -1.872 1.479 1.234
C11 -2.509 2.731 1.501
C12 -1.894 3.648 0.792
O13 -0.900 3.064 0.072
C14 1.511 1.282 0.255
C15 1.701 1.074 1.767
H16 1.518 -0.637 3.112
H17 0.098 -2.019 1.721
H18 -1.179 -0.823 0.042
H19 1.632 -1.388 -1.093
H20 -0.813 -3.203 -0.679
H21 0.906 -3.673 -0.604
H22 -0.592 -3.523 -3.163
H23 1.117 -3.146 -3.032
H24 0.472 -0.767 -3.229
H25 -1.089 -1.105 -2.505
H26 0.117 1.047 -1.317
H27 -2.161 0.513 1.770
H28 -3.381 2.934 2.172
H29 -1.981 4.695 0.603
H30 1.738 2.321 -0.025
H31 2.276 0.696 -0.311
H32 2.724 1.173 2.044
H33 1.105 1.836 2.274

Relaxed:
Positions:
C1 1.190 -0.291 2.155
C2 0.399 -1.042 1.383
C3 -0.095 -0.625 0.025
C4 0.527 -1.493 -1.058
C5 0.183 -3.001 -1.076
C6 0.153 -2.929 -2.618
C7 -0.034 -1.400 -2.498
C8 0.148 0.867 -0.240
C9 -0.902 1.713 0.400
C10 -1.897 1.479 1.293
C11 -2.539 2.739 1.529
C12 -1.884 3.641 0.762
O13 -0.881 3.037 0.067
C14 1.542 1.283 0.247
C15 1.680 1.067 1.749
H16 1.490 -0.666 3.126
H17 0.094 -2.022 1.731
H18 -1.175 -0.807 -0.018
H19 1.612 -1.364 -1.069
H20 -0.818 -3.166 -0.672
H21 0.876 -3.694 -0.605
H22 -0.615 -3.495 -3.140
H23 1.125 -3.175 -3.042
H24 0.482 -0.763 -3.212
H25 -1.091 -1.131 -2.478
H26 0.091 1.039 -1.319
H27 -2.134 0.532 1.743
H28 -3.372 2.942 2.178
H29 -2.001 4.696 0.598
H30 1.725 2.326 -0.008
H31 2.289 0.682 -0.276
H32 2.721 1.188 2.051
H33 1.113 1.831 2.291

CP(C)[C@H]1C(=O)OC[C@@H]1c1ccncc1:

177.5 kcal/mol higher:
Positions:
C1 3.330 0.098 1.275
P2 2.452 0.315 -0.434
C3 2.354 2.377 -0.246
C4 0.629 -0.090 0.350
C5 0.283 0.794 1.536
O6 0.629 0.980 2.545
O7 -0.680 1.861 0.909
C8 -0.866 1.469 -0.448
C9 -0.499 0.189 -0.615
C10 -1.354 -0.884 -0.712
C11 -1.419 -1.931 -1.573
C12 -2.468 -2.853 -1.281
N13 -3.410 -2.946 -0.511
C14 -3.270 -1.923 0.388
C15 -2.327 -0.901 0.326
H16 2.975 0.633 2.050
H17 4.426 0.430 0.917
H18 3.332 -0.836 1.589
H19 1.832 2.540 -1.111
H20 2.149 2.713 0.569
H21 3.548 2.614 -0.567
H22 0.761 -1.024 0.669
H23 -0.404 2.471 -1.102
H24 -1.975 1.710 -0.488
H25 0.116 0.275 -1.758
H26 -0.824 -2.087 -2.382
H27 -2.432 -3.746 -2.096
H28 -4.106 -1.929 1.252
H29 -2.423 -0.103 1.067

Relaxed:
Positions:
C1 3.381 0.059 1.184
P2 2.402 0.386 -0.329
C3 2.434 2.223 -0.306
C4 0.685 0.018 0.313
C5 0.265 0.951 1.420
O6 0.653 0.983 2.553
O7 -0.644 1.843 0.950
C8 -0.934 1.600 -0.432
C9 -0.408 0.195 -0.754
C10 -1.463 -0.876 -0.648
C11 -1.479 -1.941 -1.543
C12 -2.440 -2.935 -1.401
N13 -3.368 -2.937 -0.443
C14 -3.347 -1.912 0.413
C15 -2.429 -0.871 0.356
H16 2.991 0.592 2.050
H17 4.408 0.369 0.993
H18 3.386 -1.010 1.393
H19 1.820 2.629 -1.108
H20 2.118 2.647 0.648
H21 3.462 2.530 -0.500
H22 0.733 -1.000 0.699
H23 -0.435 2.365 -1.027
H24 -2.009 1.689 -0.565
H25 0.015 0.168 -1.758
H26 -0.753 -1.998 -2.343
H27 -2.465 -3.767 -2.091
H28 -4.104 -1.925 1.186
H29 -2.477 -0.076 1.090

C=C(/C=C\C)NC(C)=O:

Relaxed:
Positions:
C1 1.057 -1.096 0.783
C2 0.171 -0.524 -0.044
C3 0.417 -0.325 -1.483
C4 1.521 0.190 -2.038
C5 2.729 0.708 -1.327
N6 -1.113 -0.087 0.335
C7 -1.723 -0.206 1.557
C8 -3.091 0.433 1.626
O9 -1.212 -0.749 2.515
H10 0.847 -1.248 1.827
H11 1.991 -1.439 0.366
H12 -0.394 -0.619 -2.141
H13 1.542 0.248 -3.120
H14 3.559 0.003 -1.405
H15 3.062 1.640 -1.783
H16 2.532 0.876 -0.271
H17 -1.630 0.401 -0.374
H18 -3.630 0.371 0.683
H19 -3.659 -0.059 2.408
H20 -2.978 1.484 1.891

17.5 kcal/mol higher:
Positions:
C1 1.039 -1.121 0.795
C2 0.150 -0.541 -0.090
C3 0.383 -0.370 -1.511
C4 1.514 0.132 -2.020
C5 2.660 0.708 -1.317
N6 -1.128 -0.063 0.390
C7 -1.729 -0.212 1.536
C8 -3.097 0.409 1.621
O9 -1.197 -0.707 2.543
H10 0.823 -1.288 1.894
H11 2.019 -1.368 0.309
H12 -0.392 -0.616 -2.126
H13 1.528 0.237 -3.109
H14 3.529 -0.005 -1.398
H15 3.004 1.693 -1.740
H16 2.525 0.906 -0.301
H17 -1.581 0.388 -0.336
H18 -3.682 0.410 0.734
H19 -3.641 -0.151 2.434
H20 -2.941 1.502 1.890

C#CCC(=O)CC(=O)c1ccc(C(F)(F)F)cc1:

Relaxed:
Positions:
C1 -1.166 -0.452 -3.476
C2 -2.174 -0.633 -2.843
C3 -3.374 -0.866 -2.047
C4 -3.127 -1.594 -0.730
O5 -4.007 -2.240 -0.217
C6 -1.758 -1.475 -0.097
C7 -1.400 -0.033 0.200
O8 -2.236 0.844 0.126
C9 0.002 0.281 0.611
C10 0.339 1.619 0.828
C11 1.624 1.961 1.213
C12 2.578 0.962 1.390
C13 3.979 1.352 1.764
F14 4.666 0.328 2.277
F15 4.662 1.790 0.699
F16 3.991 2.337 2.667
C17 2.254 -0.372 1.184
C18 0.964 -0.710 0.793
H19 -0.290 -0.280 -4.051
H20 -4.112 -1.440 -2.604
H21 -3.826 0.092 -1.781
H22 -1.014 -1.902 -0.772
H23 -1.756 -2.049 0.830
H24 -0.422 2.373 0.687
H25 1.888 2.996 1.382
H26 2.999 -1.140 1.331
H27 0.717 -1.751 0.637

182.6 kcal/mol higher:
Positions:
C1 -1.134 -0.426 -3.375
C2 -2.196 -0.572 -2.848
C3 -3.407 -0.899 -1.978
C4 -3.225 -1.568 -0.642
O5 -4.072 -2.287 -0.359
C6 -1.788 -1.488 -0.143
C7 -1.587 -0.169 0.209
O8 -2.213 0.869 0.079
C9 0.000 0.257 0.687
C10 0.501 1.707 0.932
C11 1.561 1.956 1.230
C12 2.625 1.052 1.573
C13 4.029 1.429 1.790
F14 4.728 0.337 2.235
F15 4.741 1.788 0.693
F16 3.974 2.425 2.626
C17 2.204 -0.397 1.172
C18 1.099 -0.805 0.755
H19 -0.348 -0.191 -4.040
H20 -4.132 -1.374 -2.458
H21 -3.869 0.085 -1.813
H22 -0.948 -2.021 -0.837
H23 -1.746 -2.102 0.914
H24 -0.471 2.350 0.709
H25 1.782 2.931 1.289
H26 3.016 -1.161 1.386
H27 0.695 -1.710 0.587

O=C/C=C/C=C/O:

5.1 kcal/mol higher:
Positions:
O1 -2.891 -0.704 2.469
C2 -1.729 -0.652 2.052
C3 -1.349 -0.152 0.752
C4 -0.057 -0.163 0.363
C5 0.461 0.345 -0.911
C6 1.751 0.304 -1.214
O7 2.334 0.704 -2.346
H8 -0.889 -1.077 2.669
H9 -2.179 0.253 0.081
H10 0.633 -0.545 1.037
H11 -0.252 0.754 -1.593
H12 2.500 -0.118 -0.482
H13 1.681 1.088 -2.903

Relaxed:
Positions:
O1 -2.878 -0.703 2.462
C2 -1.739 -0.673 2.045
C3 -1.349 -0.145 0.743
C4 -0.057 -0.156 0.366
C5 0.443 0.336 -0.893
C6 1.751 0.290 -1.191
O7 2.326 0.720 -2.332
H8 -0.904 -1.062 2.659
H9 -2.133 0.248 0.107
H10 0.673 -0.566 1.057
H11 -0.263 0.750 -1.605
H12 2.482 -0.114 -0.505
H13 1.649 1.075 -2.915